Calculated reaction energies (isolated molecules, 298.15 K, from a machine-learned potential, ±0.03 eV)

reaction: reaction enthalpy (eV) | ΔG (eV)
- CC=CC=CC=O + 1,3-butadiene, C=CC=C -> CC=CC1CC=CCC1C=O: -1.352 | -0.736
- CC=CC=CC=O + hydrogen chloride, Cl -> CC(Cl)CC=CC=O: -0.450 | 0.012
- CC=CC=CC=O + bromine, BrBr -> CC(Br)C(Br)C=CC=O: -0.972 | -0.472
- CC=CC=CC=O + hydrogen peroxide, OO -> CC=CC=CC(=O)O + water, O: -3.707 | -3.654
- CC=CC=CC=O + hydrogen cyanide, C#N -> CC=CC=CC(O)C#N: -0.381 | 0.082
- CC=CC=CC=O + chlorine, ClCl -> O=CC=CC=CCCl + hydrogen chloride, Cl: -1.142 | -1.125
- CC=CC=CC=O + methane, C -> C=CC=CC + acetaldehyde, CC=O: 0.346 | 0.255
- CC=CC=CC=O + hydrogen chloride, Cl -> CC=CCC(Cl)C=O: -0.202 | 0.245
- CN(CCC(=O)O)N=O + chlorine, ClCl -> CN(CC(Cl)C(=O)O)N=O + hydrogen chloride, Cl: -0.968 | -0.962
- CN(CCC(=O)O)N=O + methanol, CO -> COC(=O)CCN(C)N=O + water, O: -0.169 | -0.130
- CN(CCC(=O)O)N=O + methane, C -> propionic acid, CCC(=O)O + CN(C)N=O: 0.204 | 0.056
- CN(CCC(=O)O)N=O + chlorine, ClCl -> CN(N=O)C(Cl)CC(=O)O + hydrogen chloride, Cl: -1.147 | -1.122
- CN(CCC(=O)O)N=O + methane, C -> acetic acid, CC(=O)O + CCN(C)N=O: 0.131 | -0.013
- CN(CCC(=O)O)N=O -> CCN(C)N=O + carbon dioxide, O=C=O: -0.263 | -0.754
- CN(CCC(=O)O)N=O + methylamine, CN -> CNC(=O)CCN(C)N=O + water, O: -0.238 | -0.237
- O=P(O)(O)OCC=CCCc1ccccc1 + hydrogen chloride, Cl -> O=P(O)(O)OCC(Cl)CCCc1ccccc1: -0.662 | -0.166
- O=P(O)(O)OCC=CCCc1ccccc1 + hydrogen bromide, Br -> O=P(O)(O)OCC(Br)CCCc1ccccc1: -0.615 | -0.120
- O=P(O)(O)OCC=CCCc1ccccc1 + chlorine, ClCl -> O=P(O)(O)OCC=CCC(Cl)c1ccccc1 + hydrogen chloride, Cl: -1.282 | -1.238
- O=P(O)(O)OCC=CCCc1ccccc1 + water, O -> O=P(O)(O)OCCC(O)CCc1ccccc1: -0.440 | 0.085
- O=P(O)(O)OCC=CCCc1ccccc1 + 1,3-butadiene, C=CC=C -> O=P(O)(O)OCC1CC=CCC1CCc1ccccc1: -1.585 | -0.905
- O=P(O)(O)OCC=CCCc1ccccc1 + chlorine, ClCl -> O=P(O)(O)OCC=CCCc1ccccc1Cl + hydrogen chloride, Cl: -1.124 | -1.093
- O=P(O)(O)OCC=CCCc1ccccc1 + chlorine, ClCl -> O=P(O)(O)OC(Cl)C=CCCc1ccccc1 + hydrogen chloride, Cl: -1.187 | -1.152
- O=P(O)(O)OCC=CCCc1ccccc1 + nitric acid, O[N+](=O)[O-] -> O=[N+]([O-])c1cccc(CCC=CCOP(=O)(O)O)c1 + water, O: -1.342 | -1.232